## Isomers (computed, isolated molecules, 298.15 K)

### C7H8F3NO2 (±0.01 eV)

isomer,relative enthalpy (eV)
C=C[C@H](O/C=C/C(F)(F)F)C(N)=O,0.000
C=C[C@H](O/C=C\C(F)(F)F)C(N)=O,0.051

### C8H11NO2 (±0.02 eV)

isomer,relative enthalpy (eV)
NCO[C@H]1CCc2cocc21,0.000
CC(=O)N/C=C/C=C/[C@H]1CO1,0.340